## Deprotonation enthalpies, calculated (isolated molecules, 298.15 K, from a machine-learned potential, ±2 kJ/mol)

### O=C(O)CC(O)Cc1ccccc1

| ion formed | atom | deprotonation enthalpy (kJ/mol) |
| --- | --- | --- |
| O=C([O-])CC(O)Cc1ccccc1 | O | 1396.6 |
| O=C(O)[CH-]C(O)Cc1ccccc1 | C | 1500.1 |

### CCC1CCC(N(C)C)C1=O

| ion formed | atom | deprotonation enthalpy (kJ/mol) |
| --- | --- | --- |
| CC[C-]1CCC(N(C)C)C1=O | C | 1507.5 |
| CCC1CC[C-](N(C)C)C1=O | C | 1512.8 |

### COc1ccc2c(C(C)=O)c[nH]c2c1

| ion formed | atom | deprotonation enthalpy (kJ/mol) |
| --- | --- | --- |
| COc1ccc2c(C(C)=O)c[n-]c2c1 | N | 1409.2 |
| [CH2-]C(=O)c1c[nH]c2cc(OC)ccc12 | C | 1540.8 |

### NC(=O)CC=CC(=O)CF

| ion formed | atom | deprotonation enthalpy (kJ/mol) |
| --- | --- | --- |
| NC(=O)[CH-]C=CC(=O)CF | C | 1405.3 |
| NC(=O)CC=CC(=O)[CH-]F | C | 1437.1 |
| [NH-]C(=O)CC=CC(=O)CF | N | 1473.2 |